Computed bond dissociation enthalpy by substituent (gas phase, 298.15 K, machine-learned potential, ±0.03 eV):

substituent: molecule | product | bond dissociation enthalpy (eV)
- acetamido: CC(=O)NCOC(=O)c1cccc(N(C)C)c1 | CC(=O)NCOC(=O)c1[c]c(N(C)C)ccc1 + [H] | 4.874
- methoxycarbonyl: COC(=O)COC(=O)c1cccc(N(C)C)c1 | COC(=O)COC(=O)c1[c]c(N(C)C)ccc1 + [H] | 4.877
- trifluoromethyl: CN(C)c1cccc(C(=O)OCC(F)(F)F)c1 | CN(C)c1[c]c(C(=O)OCC(F)(F)F)ccc1 + [H] | 4.877
- hydroxymethyl: CN(C)c1cccc(C(=O)OCCO)c1 | CN(C)c1[c]c(C(=O)OCCO)ccc1 + [H] | 4.879
- methylthio: CSCOC(=O)c1cccc(N(C)C)c1 | CSCOC(=O)c1[c]c(N(C)C)ccc1 + [H] | 4.918

- acetoxy: CC(=O)OC(O)C(=O)Cc1ccc(F)cc1 | CC(=O)OC(O)C(=O)[CH]c1ccc(F)cc1 + [H] | 3.549
- H: O=C(CO)Cc1ccc(F)cc1 | O=C([CH]c1ccc(F)cc1)CO + [H] | 3.585
- cyclopropyl: O=C(Cc1ccc(F)cc1)C(O)C1CC1 | O=C([CH]c1ccc(F)cc1)C(O)C1CC1 + [H] | 3.596
- carboxy: O=C(O)C(O)C(=O)Cc1ccc(F)cc1 | O=C(O)C(O)C(=O)[CH]c1ccc(F)cc1 + [H] | 3.600
- 2-oxopropyl: CC(=O)CC(O)C(=O)Cc1ccc(F)cc1 | CC(=O)CC(O)C(=O)[CH]c1ccc(F)cc1 + [H] | 3.649

- aminomethyl: CC(C)c1ccc(CN)cc1 | CC(C)c1c[c]c(CN)cc1 + [H] | 4.864
- hydroxymethyl: CC(C)c1ccc(CO)cc1 | CC(C)c1c[c]c(CO)cc1 + [H] | 4.882
- acetamido: CC(=O)Nc1ccc(C(C)C)cc1 | CC(=O)Nc1[c]cc(C(C)C)cc1 + [H] | 4.883
- acetyl: CC(=O)c1ccc(C(C)C)cc1 | CC(=O)c1[c]cc(C(C)C)cc1 + [H] | 4.968
- fluoro: CC(C)c1ccc(F)cc1 | CC(C)c1c[c]c(F)cc1 + [H] | 4.980